Vibrations, computed (isolated molecules, harmonic)

COC(=O)C[C@H](CC=O)SC, C7H12O3S:

Frequencies (harmonic, cm-1): 42, 49, 73, 97, 132, 147, 159, 176, 188, 206, 240, 272, 316, 347, 419, 471, 600, 647, 708, 744, 789, 813, 873, 905, 947, 974, 980, 990, 1052, 1083, 1126, 1185, 1189, 1217, 1223, 1248, 1282, 1331, 1356, 1381, 1410, 1421, 1452, 1475, 1477, 1492, 1496, 1506, 1508, 1775, 1788, 2940, 3028, 3044, 3064, 3067, 3082, 3086, 3134, 3139, 3147, 3150, 3180
Zero-point energy: 489.5 kJ/mol
Entropy at 298.15 K (vibrations below 60 cm^-1 counted as 60): 478.8 J/(mol K)
Rotational constants (GHz): 1.155, 0.725, 0.526

CC(=O)OCC(=O)[Si](C)(C)C, C7H14O3Si:

Frequencies (harmonic, cm-1): 12, 27, 58, 81, 103, 112, 129, 136, 151, 163, 182, 198, 206, 269, 309, 316, 381, 444, 471, 600, 629, 653, 683, 705, 714, 760, 768, 815, 849, 869, 870, 874, 968, 1003, 1033, 1072, 1130, 1271, 1290, 1291, 1298, 1299, 1384, 1410, 1453, 1457, 1459, 1461, 1467, 1471, 1477, 1481, 1488, 1710, 1805, 3028, 3032, 3034, 3053, 3068, 3109, 3110, 3113, 3116, 3117, 3122, 3128, 3144, 3182
Zero-point energy: 526.8 kJ/mol
Entropy at 298.15 K (vibrations below 60 cm^-1 counted as 60): 522.3 J/(mol K)
Rotational constants (GHz): 1.847, 0.485, 0.485